Conformers (computed, gas phase, atoms numbered as in the SMILES, hydrogens last, from a machine-learned potential, ±0.004 eV)

CC(C)(C)c1cccc(NC(=O)CBr)c1

conformer	shape	relative energy (eV)
1	C1-C2-C5-C6 2°; C8-C9-N10-C11 179°; C9-N10-C11-O12 0°; N10-C11-C13-Br14 1°	0.000
2	C1-C2-C5-C6 179°; C8-C9-N10-C11 0°; C9-N10-C11-O12 -1°; N10-C11-C13-Br14 1°	0.012
3	C1-C2-C5-C6 120°; C8-C9-N10-C11 -1°; C9-N10-C11-O12 0°; N10-C11-C13-Br14 3°	0.018

CC(C)[C@@]1([C@@H](C)C(C)(C)C)C[C@@](CN)(C(C)(C)C)Cc2cnsc21

conformer	shape	relative energy (eV)
1	C1-C2-C4-C5 176°; C2-C4-C5-C6 52°; C4-C5-C7-C8 -78°; C11-C12-C13-N14 -154°; C12-C13-N14-H49 -163°	0.000
2	C1-C2-C4-C5 -179°; C2-C4-C5-C6 -85°; C4-C5-C7-C8 -84°; C11-C12-C13-N14 59°; C12-C13-N14-H49 -162°	0.085
3	C1-C2-C4-C5 -65°; C2-C4-C5-C6 -33°; C4-C5-C7-C8 -53°; C11-C12-C13-N14 -154°; C12-C13-N14-H49 81°	0.129
4	C1-C2-C4-C5 57°; C2-C4-C5-C6 -85°; C4-C5-C7-C8 -85°; C11-C12-C13-N14 66°; C12-C13-N14-H49 174°	0.136
5	C1-C2-C4-C5 46°; C2-C4-C5-C6 55°; C4-C5-C7-C8 168°; C11-C12-C13-N14 -69°; C12-C13-N14-H49 -66°	0.159

CC(C)[C@@]1([C@@H](C)C(C)(C)C)C[C@](CN)(C(C)(C)C)Cc2cnsc21

conformer	shape	relative energy (eV)
1	C1-C2-C4-C5 40°; C2-C4-C5-C6 56°; C4-C5-C7-C8 -94°; C11-C12-C13-N14 177°; C12-C13-N14-H49 86°	0.000
2	C1-C2-C4-C5 48°; C2-C4-C5-C6 51°; C4-C5-C7-C8 32°; C11-C12-C13-N14 -49°; C12-C13-N14-H49 -94°	0.085
3	C1-C2-C4-C5 -53°; C2-C4-C5-C6 84°; C4-C5-C7-C8 -179°; C11-C12-C13-N14 -60°; C12-C13-N14-H49 161°	0.086
4	C1-C2-C4-C5 165°; C2-C4-C5-C6 62°; C4-C5-C7-C8 -60°; C11-C12-C13-N14 -61°; C12-C13-N14-H49 46°	0.114
5	C1-C2-C4-C5 167°; C2-C4-C5-C6 63°; C4-C5-C7-C8 -58°; C11-C12-C13-N14 96°; C12-C13-N14-H49 69°	0.176

CC(C)[C@@]1([C@H](C)C(C)(C)C)C[C@@](CN)(C(C)(C)C)Cc2cnsc21

conformer	shape	relative energy (eV)
1	C1-C2-C4-C5 -179°; C2-C4-C5-C6 -180°; C4-C5-C7-C8 48°; C11-C12-C13-N14 66°; C12-C13-N14-H49 174°	0.000
2	C1-C2-C4-C5 -179°; C2-C4-C5-C6 -180°; C4-C5-C7-C8 -76°; C11-C12-C13-N14 -115°; C12-C13-N14-H49 74°	0.089
3	C1-C2-C4-C5 42°; C2-C4-C5-C6 -166°; C4-C5-C7-C8 98°; C11-C12-C13-N14 -180°; C12-C13-N14-H49 -62°	0.098
4	C1-C2-C4-C5 -177°; C2-C4-C5-C6 -53°; C4-C5-C7-C8 179°; C11-C12-C13-N14 -155°; C12-C13-N14-H49 82°	0.173
5	C1-C2-C4-C5 178°; C2-C4-C5-C6 36°; C4-C5-C7-C8 62°; C11-C12-C13-N14 -177°; C12-C13-N14-H49 156°	0.182

CC(C)[C@@]1([C@H](C)C(C)(C)C)C[C@](CN)(C(C)(C)C)Cc2cnsc21

conformer	shape	relative energy (eV)
1	C1-C2-C4-C5 56°; C2-C4-C5-C6 -178°; C4-C5-C7-C8 168°; C11-C12-C13-N14 -63°; C12-C13-N14-H49 161°	0.000
2	C1-C2-C4-C5 57°; C2-C4-C5-C6 -180°; C4-C5-C7-C8 168°; C11-C12-C13-N14 178°; C12-C13-N14-H49 173°	0.080
3	C1-C2-C4-C5 -54°; C2-C4-C5-C6 59°; C4-C5-C7-C8 173°; C11-C12-C13-N14 157°; C12-C13-N14-H49 49°	0.110
4	C1-C2-C4-C5 -179°; C2-C4-C5-C6 39°; C4-C5-C7-C8 -63°; C11-C12-C13-N14 158°; C12-C13-N14-H49 -85°	0.114
5	C1-C2-C4-C5 -177°; C2-C4-C5-C6 59°; C4-C5-C7-C8 174°; C11-C12-C13-N14 56°; C12-C13-N14-H49 69°	0.133

FC(F)(F)Oc1ccnc(Cl)n1

conformer	shape	relative energy (eV)
1	F1-C2-O5-C6 -61°; C2-O5-C6-C7 179°	0.000
2	F1-C2-O5-C6 60°; C2-O5-C6-C7 1°	0.064